Computed positions (Å), a molecule relaxed and distorted. Atoms in the order of the SMILES, hydrogens last

# N#C[C@H](CC(F)(F)F)C(F)F

45.9 kcal/mol higher:
atom x y z
N1 -2.883 0.671 -0.552
C2 -1.701 0.323 -0.143
C3 -0.436 -0.037 0.531
C4 0.775 0.032 -0.520
C5 1.142 1.417 -0.817
F6 1.415 2.055 0.294
F7 0.180 2.049 -1.377
F8 2.157 1.447 -1.628
C9 -0.666 -1.500 1.072
F10 -0.660 -2.454 0.006
F11 0.559 -1.751 1.673
H12 -0.259 0.650 1.322
H13 0.420 -0.531 -1.381
H14 1.565 -0.592 -0.082
H15 -1.428 -1.582 1.638

Relaxed:
atom x y z
N1 -2.794 0.566 -0.552
C2 -1.761 0.299 -0.109
C3 -0.473 -0.086 0.475
C4 0.684 -0.013 -0.525
C5 1.111 1.402 -0.814
F6 1.478 2.039 0.306
F7 0.137 2.120 -1.375
F8 2.155 1.417 -1.644
C9 -0.598 -1.498 1.038
F10 -0.704 -2.390 0.028
F11 0.530 -1.794 1.725
H12 -0.272 0.571 1.322
H13 0.414 -0.488 -1.465
H14 1.546 -0.530 -0.108
H15 -1.453 -1.617 1.700